Enthalpies of isomers, computed (isolated molecules, 298.15 K, machine-learned potential, ±0.2 kcal/mol)

C10H11ClN2O

isomer,relative enthalpy (kcal/mol)
NC/C=N/C(=O)Cc1ccc(Cl)cc1,0.0
NC/C=N\C(=O)Cc1ccc(Cl)cc1,0.3

C12H12O

isomer,relative enthalpy (kcal/mol)
C#CC[C@@H]1C[C@H]1/C=C/c1ccco1,0.0
C#CC[C@@H]1C[C@@H]1/C=C/c1ccco1,1.5
C#CC[C@@H]1C[C@H]1/C=C\c1ccco1,1.5
C#CC[C@@H]1C[C@@H]1/C=C\c1ccco1,2.6